Calculated bond dissociation enthalpies (gas phase, 298.15 K, from a machine-learned potential, ±0.02 eV)

**CC(C)(C)C1=NOCC1**

| bond | radicals formed | bond dissociation enthalpy (eV) |
| --- | --- | --- |
| C-C | methyl radical ([CH3]) + C[C](C)C1=NOCC1 | 3.170 |
| C-H | CC(C)(C)C1=NOC[CH]1 + hydrogen atom ([H]) | 3.650 |
| C-H | CC(C)(C)C1=NO[CH]C1 + hydrogen atom ([H]) | 4.035 |
| C-H | [CH2]C(C)(C)C1=NOCC1 + hydrogen atom ([H]) | 4.444 |
| C-C | tert-butyl radical (C[C](C)C) + [C]1=NOCC1 | 4.461 |

**CC1=NOCC1**

| bond | radicals formed | bond dissociation enthalpy (eV) |
| --- | --- | --- |
| C-H | CC1=NOC[CH]1 + hydrogen atom ([H]) | 3.634 |
| C-H | [CH2]C1=NOCC1 + hydrogen atom ([H]) | 3.823 |
| C-H | CC1=NO[CH]C1 + hydrogen atom ([H]) | 4.028 |
| C-C | methyl radical ([CH3]) + [C]1=NOCC1 | 4.628 |

**CCC1=NOCC1**

| bond | radicals formed | bond dissociation enthalpy (eV) |
| --- | --- | --- |
| C-C | methyl radical ([CH3]) + [CH2]C1=NOCC1 | 3.288 |
| C-H | CCC1=NOC[CH]1 + hydrogen atom ([H]) | 3.634 |
| C-H | C[CH]C1=NOCC1 + hydrogen atom ([H]) | 3.690 |
| C-H | CCC1=NO[CH]C1 + hydrogen atom ([H]) | 4.030 |
| C-H | [CH2]CC1=NOCC1 + hydrogen atom ([H]) | 4.422 |
| C-C | ethyl radical ([CH2]C) + [C]1=NOCC1 | 4.572 |

**CN(C)C1=NOCC1**

| bond | radicals formed | bond dissociation enthalpy (eV) |
| --- | --- | --- |
| C-N | methyl radical ([CH3]) + C[N]C1=NOCC1 | 2.953 |
| C-H | CN(C)C1=NOC[CH]1 + hydrogen atom ([H]) | 3.705 |
| C-H | [CH2]N(C)C1=NOCC1 + hydrogen atom ([H]) | 3.951 |
| C-H | CN(C)C1=NO[CH]C1 + hydrogen atom ([H]) | 4.007 |
| C-N | C[N]C + [C]1=NOCC1 | 4.358 |

**COCC1=NOCC1**

| bond | radicals formed | bond dissociation enthalpy (eV) |
| --- | --- | --- |
| C-O | methoxy radical (C[O]) + [CH2]C1=NOCC1 | 3.062 |
| C-H | CO[CH]C1=NOCC1 + hydrogen atom ([H]) | 3.560 |
| C-H | COCC1=NOC[CH]1 + hydrogen atom ([H]) | 3.648 |
| C-O | methyl radical ([CH3]) + [O]CC1=NOCC1 | 3.670 |
| C-H | COCC1=NO[CH]C1 + hydrogen atom ([H]) | 4.042 |
| C-H | [CH2]OCC1=NOCC1 + hydrogen atom ([H]) | 4.184 |
| C-C | [CH2]OC + [C]1=NOCC1 | 4.412 |

**CS(=O)C1=NOCC1**

| bond | radicals formed | bond dissociation enthalpy (eV) |
| --- | --- | --- |
| C-S | methyl radical ([CH3]) + O=[S]C1=NOCC1 | 2.215 |
| C-S | C[S]=O + [C]1=NOCC1 | 2.784 |
| C-H | CS(=O)C1=NOC[CH]1 + hydrogen atom ([H]) | 3.612 |
| C-H | CS(=O)C1=NO[CH]C1 + hydrogen atom ([H]) | 4.082 |
| C-H | [CH2]S(=O)C1=NOCC1 + hydrogen atom ([H]) | 4.468 |

**Clc1ccc(C2=NOCC2)cc1**

| bond | radicals formed | bond dissociation enthalpy (eV) |
| --- | --- | --- |
| C-H | Clc1ccc(C2=NOC[CH]2)cc1 + hydrogen atom ([H]) | 3.651 |
| C-H | Clc1ccc(C2=NO[CH]C2)cc1 + hydrogen atom ([H]) | 4.039 |
| C-Cl | chlorine atom ([Cl]) + [c]1ccc(C2=NOCC2)cc1 | 4.211 |
| C-H | Clc1c[c]c(C2=NOCC2)cc1 + hydrogen atom ([H]) | 4.891 |
| C-H | Clc1[c]cc(C2=NOCC2)cc1 + hydrogen atom ([H]) | 4.968 |
| C-C | Clc1cc[c]cc1 + [C]1=NOCC1 | 5.267 |

**FC(F)(F)C1=NOCC1**

| bond | radicals formed | bond dissociation enthalpy (eV) |
| --- | --- | --- |
| C-H | FC(F)(F)C1=NOC[CH]1 + hydrogen atom ([H]) | 3.635 |
| C-H | FC(F)(F)C1=NO[CH]C1 + hydrogen atom ([H]) | 4.083 |
| C-C | F[C](F)F + [C]1=NOCC1 | 4.688 |
| C-F | fluorine atom ([F]) + F[C](F)C1=NOCC1 | 4.998 |